## Deprotonation enthalpies, calculated (isolated molecules, 298.15 K, machine-learned potential, ±0.02 eV)

### NN=CC=O

ion formed	atom	deprotonation enthalpy (eV)
[NH-]N=CC=O	N	15.037

### CC(C)c1nc(S(C)(=O)=O)co1

ion formed	atom	deprotonation enthalpy (eV)
[CH2-]S(=O)(=O)c1coc(C(C)C)n1	C	15.744